Tautomers (calculated, gas phase, 298.15 K, ±1.5 kJ/mol)

tautomer A: tautomer B | ΔH (A to B) (kJ/mol) | ΔG (A to B) (kJ/mol) | B at equilibrium (%)
C=C(O)CSCC#N: CC(=O)CSCC#N | -43.0 | -45.4 | >99
CC(O)=CSCC#N: CC(=O)CSCC#N | -24.4 | -25.1 | >99